## Geometry (computed, gas phase, Å, at the energy minimum)

### S/C(=C\c1ccncc1)C1CC1, C10H11NS

Rotational constants (GHz): 1.796, 0.443, 0.372

23
C10H11NS
S 1.25 1.25 -1.65
C 0.08 0.03 -1.18
C -0.07 -0.42 0.09
C 0.62 -0.02 1.31
C 0.61 -0.91 2.39
C 1.25 -0.57 3.57
N 1.89 0.59 3.77
C 1.88 1.44 2.74
C 1.28 1.19 1.52
C -0.72 -0.53 -2.30
C -1.90 0.26 -2.83
C -2.12 -1.04 -2.09
H 0.92 1.24 -2.94
H -0.77 -1.23 0.21
H 0.11 -1.87 2.31
H 1.26 -1.26 4.41
H 2.39 2.38 2.91
H 1.31 1.96 0.76
H -0.13 -1.04 -3.05
H -2.15 1.17 -2.31
H -2.06 0.27 -3.90
H -2.42 -1.90 -2.66
H -2.54 -0.97 -1.10

### S/C=C(\Br)C1CC1, C5H7BrS

Rotational constants (GHz): 1.594, 1.158, 0.700

14
C5H7BrS
S 1.14 1.61 2.74
C 0.65 0.47 1.53
C -0.37 0.51 0.67
Br -1.59 1.97 0.67
C -0.68 -0.52 -0.34
C 0.42 -1.33 -0.96
C -0.29 -0.29 -1.78
H 0.14 2.49 2.54
H 1.29 -0.40 1.49
H -1.63 -1.03 -0.19
H 0.22 -2.37 -1.16
H 1.43 -1.12 -0.66
H 0.25 0.62 -1.99
H -0.97 -0.62 -2.54

### S/C=C(/Cc1ccccc1)C1CC1, C12H14S

Rotational constants (GHz): 1.238, 0.411, 0.349

27
C12H14S
S -2.77 -1.72 -2.33
C -2.21 -1.34 -0.72
C -1.40 -0.35 -0.32
C -0.95 -0.27 1.12
C 0.55 -0.41 1.23
C 1.16 -1.63 0.94
C 2.54 -1.76 1.01
C 3.33 -0.67 1.35
C 2.73 0.55 1.63
C 1.35 0.68 1.57
C -0.82 0.65 -1.26
C -1.71 1.53 -2.10
C -0.95 2.12 -0.94
H -2.05 -0.79 -2.97
H -2.60 -2.05 0.01
H -1.44 -1.05 1.70
H -1.25 0.69 1.55
H 0.55 -2.47 0.66
H 3.00 -2.71 0.79
H 4.41 -0.77 1.40
H 3.34 1.41 1.90
H 0.88 1.63 1.79
H 0.12 0.36 -1.71
H -1.39 1.78 -3.10
H -2.78 1.41 -1.97
H -0.11 2.76 -1.16
H -1.52 2.39 -0.06